# Bond strengths, calculated (gas phase, 298.15 K, ±2 kJ/mol)

## C#Cc1cc(C)ccn1

| bond | radicals formed | bond dissociation enthalpy (kJ/mol) |
| --- | --- | --- |
| C-C | [C]#C + Cc1c[c]ncc1 | 557.0 |
| C-C | C#Cc1c[c]ccn1 + methyl radical, [CH3] | 434.4 |
| C-H | [C]#Cc1cc(C)ccn1 + hydrogen atom, [H] | 553.6 |
| C-H | C#Cc1[c]c(C)ccn1 + hydrogen atom, [H] | 476.1 |
| C-H | C#Cc1cc([CH2])ccn1 + hydrogen atom, [H] | 380.4 |
| C-H | C#Cc1cc(C)[c]cn1 + hydrogen atom, [H] | 475.0 |
| C-H | C#Cc1cc(C)c[c]n1 + hydrogen atom, [H] | 449.0 |

## C#Cc1cc(C=O)ccn1

| bond | radicals formed | bond dissociation enthalpy (kJ/mol) |
| --- | --- | --- |
| C-C | [C]#C + O=Cc1c[c]ncc1 | 557.0 |
| C-C | C#Cc1c[c]ccn1 + formyl radical, [CH]=O | 404.1 |
| C-H | [C]#Cc1cc(C=O)ccn1 + hydrogen atom, [H] | 559.8 |
| C-H | C#Cc1[c]c(C=O)ccn1 + hydrogen atom, [H] | 479.0 |
| C-H | C#Cc1cc([C]=O)ccn1 + hydrogen atom, [H] | 383.3 |
| C-H | C#Cc1cc(C=O)[c]cn1 + hydrogen atom, [H] | 479.0 |
| C-H | C#Cc1cc(C=O)c[c]n1 + hydrogen atom, [H] | 451.3 |

## C#Cc1cc(CC)ccn1

| bond | radicals formed | bond dissociation enthalpy (kJ/mol) |
| --- | --- | --- |
| C-C | [C]#C + CCc1c[c]ncc1 | 557.1 |
| C-C | C#Cc1c[c]ccn1 + ethyl radical, [CH2]C | 430.0 |
| C-C | C#Cc1cc([CH2])ccn1 + methyl radical, [CH3] | 329.8 |
| C-H | [C]#Cc1cc(CC)ccn1 + hydrogen atom, [H] | 553.4 |
| C-H | C#Cc1[c]c(CC)ccn1 + hydrogen atom, [H] | 476.0 |
| C-H | C#Cc1cc([CH]C)ccn1 + hydrogen atom, [H] | 368.5 |
| C-H | C#Cc1cc(C[CH2])ccn1 + hydrogen atom, [H] | 426.5 |
| C-H | C#Cc1cc(CC)[c]cn1 + hydrogen atom, [H] | 474.9 |
| C-H | C#Cc1cc(CC)c[c]n1 + hydrogen atom, [H] | 448.8 |

## C#Cc1cc(CN)ccn1

| bond | radicals formed | bond dissociation enthalpy (kJ/mol) |
| --- | --- | --- |
| C-C | [C]#C + NCc1c[c]ncc1 | 557.1 |
| C-C | C#Cc1c[c]ccn1 + [CH2]N | 400.3 |
| C-N | C#Cc1cc([CH2])ccn1 + amino radical, [NH2] | 311.0 |
| C-H | [C]#Cc1cc(CN)ccn1 + hydrogen atom, [H] | 552.8 |
| C-H | C#Cc1[c]c(CN)ccn1 + hydrogen atom, [H] | 475.6 |
| C-H | C#Cc1cc([CH]N)ccn1 + hydrogen atom, [H] | 331.5 |
| N-H | C#Cc1cc(C[NH])ccn1 + hydrogen atom, [H] | 418.7 |
| C-H | C#Cc1cc(CN)[c]cn1 + hydrogen atom, [H] | 476.3 |
| C-H | C#Cc1cc(CN)c[c]n1 + hydrogen atom, [H] | 449.0 |